**Bonds broken and formed, computed (isolated molecules, 298.15 K, bond dissociation enthalpies in kJ/mol, ±2 kJ/mol)**

Cc1ccc(C(=O)CCl)cc1 + C (methane) -> CCc1ccc(C(=O)CCl)cc1 + [H][H] (hydrogen)
Broken: C-H in Cc1ccc(C(=O)CCl)cc1 371.5, C-H in C (methane) 438.0
Formed: C-C in CCc1ccc(C(=O)CCl)cc1 321.1, H-H in [H][H] (hydrogen) 435.4
ΔH = 809.5 - 756.5 = 53.0 kJ/mol

Cc1ccc(CC(=O)CC#N)cc1 + ClCl (chlorine) -> N#CCC(=O)Cc1ccc(Cl)cc1 + CCl (chloromethane)
Broken: C-C in Cc1ccc(CC(=O)CC#N)cc1 434.0, Cl-Cl in ClCl (chlorine) 242.0
Formed: C-Cl in N#CCC(=O)Cc1ccc(Cl)cc1 405.3, C-Cl in CCl (chloromethane) 349.7
ΔH = 676.0 - 755.0 = -79.0 kJ/mol

Cc1ccc(CC(=O)Cl)cc1 + C (methane) -> CCl (chloromethane) + Cc1ccc(CC=O)cc1
Broken: Cl-C in Cc1ccc(CC(=O)Cl)cc1 352.6, C-H in C (methane) 438.0
Formed: Cl-C in CCl (chloromethane) 349.7, C-H in Cc1ccc(CC=O)cc1 374.3
ΔH = 790.6 - 724.0 = 66.6 kJ/mol

Cc1ccc(CC(=O)N(C)C)cc1 + F (hydrogen fluoride) -> CN(C)C(=O)CF + Cc1ccccc1 (toluene)
Broken: C-C in Cc1ccc(CC(=O)N(C)C)cc1 419.4, F-H in F (hydrogen fluoride) 570.3
Formed: C-F in CN(C)C(=O)CF 443.9, C-H in Cc1ccccc1 (toluene) 472.4
ΔH = 989.7 - 916.3 = 73.4 kJ/mol